Calculated deprotonation enthalpies of NC(N)C(=O)NCBr (gas phase, 298.15 K, ±0.02 eV)

ion formed: atom | deprotonation enthalpy (eV)
[NH-]C(N)C(=O)NCBr: N | 16.090